Conformers, computed (gas phase, atoms numbered as in the SMILES, hydrogens last, from a machine-learned potential, ±0.1 kcal/mol)

O=C[C@@H](COC(F)(F)F)c1cccs1

conformer	shape	ΔE (kcal/mol)
1	O1-C2-C3-C4 -2°; C2-C3-C4-O5 -172°; C3-C4-O5-C6 -173°; C4-O5-C6-F7 62°; C2-C3-C10-C11 123°	0.00
2	O1-C2-C3-C4 -17°; C2-C3-C4-O5 -70°; C3-C4-O5-C6 172°; C4-O5-C6-F7 -62°; C2-C3-C10-C11 117°	0.20
3	O1-C2-C3-C4 1°; C2-C3-C4-O5 -180°; C3-C4-O5-C6 97°; C4-O5-C6-F7 63°; C2-C3-C10-C11 120°	0.58
4	O1-C2-C3-C4 132°; C2-C3-C4-O5 -60°; C3-C4-O5-C6 176°; C4-O5-C6-F7 -61°; C2-C3-C10-C11 107°	0.99

COC(=O)[C@@H](C)n1cc(C(C)C)cc1F

conformer	shape	ΔE (kcal/mol)
1	C1-O2-C3-O4 -3°; O2-C3-C5-C6 172°; C3-C5-N7-C8 -65°; C8-C9-C10-C11 -4°	0.00
2	C1-O2-C3-O4 -2°; O2-C3-C5-C6 179°; C3-C5-N7-C8 -64°; C8-C9-C10-C11 122°	0.02
3	C1-O2-C3-O4 -2°; O2-C3-C5-C6 -161°; C3-C5-N7-C8 127°; C8-C9-C10-C11 117°	0.54
4	C1-O2-C3-O4 1°; O2-C3-C5-C6 74°; C3-C5-N7-C8 -75°; C8-C9-C10-C11 -118°	0.67
5	C1-O2-C3-O4 0°; O2-C3-C5-C6 50°; C3-C5-N7-C8 114°; C8-C9-C10-C11 115°	1.15